Relaxed molecules: computed positions (Å); atoms in the order of the SMILES, hydrogens last

## COC/C=C/N(C)CCc1ccccc1

atom	x (Å)	y (Å)	z (Å)
C1	1.932	3.042	1.108
O2	1.584	3.826	-0.007
C3	0.202	3.726	-0.331
C4	-0.200	2.383	-0.843
C5	-1.103	1.626	-0.194
N6	-1.632	0.426	-0.601
C7	-1.130	-0.160	-1.822
C8	-2.209	-0.429	0.415
C9	-1.206	-1.027	1.410
C10	-0.159	-1.878	0.749
C11	1.127	-1.390	0.530
C12	2.078	-2.157	-0.137
C13	1.751	-3.428	-0.593
C14	0.472	-3.930	-0.375
C15	-0.473	-3.159	0.292
H16	2.983	3.226	1.314
H17	1.782	1.977	0.917
H18	1.340	3.323	1.987
H19	0.044	4.498	-1.082
H20	-0.401	3.982	0.550
H21	0.256	2.044	-1.764
H22	-1.517	1.988	0.743
H23	-0.066	-0.414	-1.768
H24	-1.688	-1.069	-2.036
H25	-1.273	0.541	-2.644
H26	-2.947	0.154	0.973
H27	-2.746	-1.231	-0.092
H28	-1.764	-1.616	2.142
H29	-0.722	-0.212	1.953
H30	1.381	-0.395	0.875
H31	3.069	-1.760	-0.300
H32	2.487	-4.026	-1.111
H33	0.212	-4.921	-0.719
H34	-1.466	-3.558	0.463

C4=C5 E: C3 and N6 on opposite sides

## CON(C(=O)O)c1ccc(C(F)(F)F)cc1

atom	x (Å)	y (Å)	z (Å)
C1	2.595	-1.720	0.900
O2	1.823	-1.824	-0.298
N3	1.497	-0.556	-0.748
C4	2.293	-0.026	-1.731
O5	2.058	0.989	-2.340
O6	3.400	-0.768	-1.913
C7	0.229	-0.073	-0.355
C8	-0.146	1.256	-0.566
C9	-1.388	1.690	-0.128
C10	-2.253	0.822	0.527
C11	-3.606	1.289	0.966
F12	-3.635	2.607	1.187
F13	-4.547	1.029	0.047
F14	-3.998	0.686	2.096
C15	-1.875	-0.498	0.737
C16	-0.640	-0.949	0.299
H17	2.769	-2.745	1.216
H18	3.542	-1.225	0.697
H19	2.037	-1.182	1.666
H20	3.889	-0.306	-2.604
H21	0.519	1.934	-1.071
H22	-1.675	2.719	-0.285
H23	-2.543	-1.179	1.245
H24	-0.347	-1.973	0.457

## C=C(/C=C/C(C)(C)C)NC(C)=O

atom	x (Å)	y (Å)	z (Å)
C1	1.199	2.862	0.701
C2	0.518	1.703	0.739
C3	0.636	0.753	-0.370
C4	0.075	-0.458	-0.470
C5	0.208	-1.413	-1.627
C6	-1.195	-1.708	-2.167
C7	0.824	-2.715	-1.106
C8	1.075	-0.856	-2.749
N9	-0.324	1.314	1.790
C10	-0.623	2.007	2.936
C11	-1.633	1.307	3.816
O12	-0.145	3.085	3.221
H13	1.818	3.053	-0.163
H14	1.146	3.588	1.492
H15	1.258	1.115	-1.178
H16	-0.545	-0.848	0.335
H17	-1.146	-2.437	-2.977
H18	-1.661	-0.800	-2.549
H19	-1.836	-2.116	-1.383
H20	1.829	-2.542	-0.722
H21	0.220	-3.138	-0.302
H22	0.885	-3.454	-1.907
H23	1.138	-1.584	-3.559
H24	0.655	0.064	-3.155
H25	2.088	-0.650	-2.403
H26	-0.805	0.443	1.667
H27	-1.648	1.798	4.782
H28	-2.624	1.379	3.367
H29	-1.391	0.252	3.944

C3=C4 E: C2 and C5 on opposite sides

## Brc1ccc(Oc2ccccc2)o1

atom	x (Å)	y (Å)	z (Å)
Br1	-3.300	-2.846	-1.833
C2	-2.144	-1.415	-2.045
C3	-1.468	-0.950	-3.120
C4	-0.730	0.190	-2.650
C5	-1.034	0.307	-1.339
O6	-0.689	1.212	-0.414
C7	0.173	0.798	0.593
C8	0.369	1.708	1.623
C9	1.234	1.382	2.657
C10	1.895	0.156	2.663
C11	1.686	-0.740	1.623
C12	0.822	-0.427	0.577
O13	-1.903	-0.664	-0.938
H14	-1.491	-1.362	-4.111
H15	-0.070	0.830	-3.205
H16	-0.157	2.652	1.600
H17	1.390	2.086	3.462
H18	2.565	-0.096	3.471
H19	2.193	-1.694	1.618
H20	0.659	-1.126	-0.230